Computed effects of one substituent (isolated molecules, 298.15 K, machine-learned potential, ±1.9 kJ/mol):

Bond dissociation enthalpy

| substituent | molecule | product | bond dissociation enthalpy (kJ/mol) |
| --- | --- | --- | --- |
| methyl | CSCC(C)C=O | CSC[C](C)C=O + [H] | 352.4 |
| methoxycarbonyl | COC(=O)C(C=O)CSC | COC(=O)[C](C=O)CSC + [H] | 353.3 |
| allyl | C=CCC(C=O)CSC | C=CC[C](C=O)CSC + [H] | 353.3 |
| fluoro | CSCC(F)C=O | CSC[C](F)C=O + [H] | 358.5 |
| 2-oxopropyl | CSCC(C=O)CC(C)=O | CSC[C](C=O)CC(C)=O + [H] | 371.1 |
| H | CSCCC=O | CSC[CH]C=O + [H] | 378.1 |

Proton affinity

| substituent | molecule | product | proton affinity (kJ/mol) |
| --- | --- | --- | --- |
| cyano | N#CC(O)C(=O)OCC=O | N#CC(O)C(=O)[OH+]CC=O | 712.2 |
| hydroxy | O=CCOC(=O)C(O)O | O=CC[OH+]C(=O)C(O)O | 755.4 |
| carboxy | O=CCOC(=O)C(O)C(=O)O | O=CC[OH+]C(=O)C(O)C(=O)O | 760.2 |
| vinyl | C=CC(O)C(=O)OCC=O | C=CC(O)C(=O)[OH+]CC=O | 769.6 |
| methyl | CC(O)C(=O)OCC=O | CC(O)C(=O)[OH+]CC=O | 769.7 |
| cyclopropyl | O=CCOC(=O)C(O)C1CC1 | O=CC[OH+]C(=O)C(O)C1CC1 | 781.5 |
| phenyl | O=CCOC(=O)C(O)c1ccccc1 | O=CC[OH+]C(=O)C(O)c1ccccc1 | 782.0 |
| benzyl | O=CCOC(=O)C(O)Cc1ccccc1 | O=CC[OH+]C(=O)C(O)Cc1ccccc1 | 791.2 |

| substituent | molecule | product | proton affinity (kJ/mol) |
| --- | --- | --- | --- |
| nitro | CC(O)C(=O)OC[N+](=O)[O-] | CC([OH2+])C(=O)OC[N+](=O)[O-] | 778.3 |
| trifluoromethyl | CC(O)C(=O)OCC(F)(F)F | CC([OH2+])C(=O)OCC(F)(F)F | 782.2 |
| fluoro | CC(O)C(=O)OCF | CC([OH2+])C(=O)OCF | 786.9 |
| chloro | CC(O)C(=O)OCCl | CC([OH2+])C(=O)OCCl | 789.6 |
| bromo | CC(O)C(=O)OCBr | CC([OH2+])C(=O)OCBr | 790.0 |
| formyl | CC(O)C(=O)OCC=O | CC([OH2+])C(=O)OCC=O | 816.8 |
| acetoxy | CC(=O)OCOC(=O)C(C)O | CC(=O)OCOC(=O)C(C)[OH2+] | 823.9 |
| benzyl | CC(O)C(=O)OCCc1ccccc1 | CC([OH2+])C(=O)OCCc1ccccc1 | 827.5 |